# Conformers, computed (isolated molecules, atoms numbered as in the SMILES, hydrogens last, ±0.1 kcal/mol)

## CC[C@@H]1CC[C@@H]1C(=O)Nc1nnc(OC)c2ccccc12

conformer,shape,relative energy (kcal/mol)
1,C1-C2-C3-C4 -66°; C5-C6-C7-O8 -12°; C6-C7-N9-C10 160°; C7-N9-C10-N11 -120°; N12-C13-O14-C15 1°,0.00
2,C1-C2-C3-C4 -74°; C5-C6-C7-O8 -168°; C6-C7-N9-C10 166°; C7-N9-C10-N11 -123°; N12-C13-O14-C15 1°,1.23
3,C1-C2-C3-C4 180°; C5-C6-C7-O8 162°; C6-C7-N9-C10 -160°; C7-N9-C10-N11 119°; N12-C13-O14-C15 -1°,1.59
4,C1-C2-C3-C4 46°; C5-C6-C7-O8 9°; C6-C7-N9-C10 161°; C7-N9-C10-N11 -120°; N12-C13-O14-C15 0°,1.88
5,C1-C2-C3-C4 175°; C5-C6-C7-O8 -41°; C6-C7-N9-C10 4°; C7-N9-C10-N11 116°; N12-C13-O14-C15 0°,2.59

## CC[C@@H]1CC[C@H]1C(=O)Nc1nnc(OC)c2ccccc12

conformer,shape,relative energy (kcal/mol)
1,C1-C2-C3-C4 173°; C5-C6-C7-O8 52°; C6-C7-N9-C10 168°; C7-N9-C10-N11 -123°; N12-C13-O14-C15 0°,0.00
2,C1-C2-C3-C4 -67°; C5-C6-C7-O8 14°; C6-C7-N9-C10 -158°; C7-N9-C10-N11 121°; N12-C13-O14-C15 0°,0.41
3,C1-C2-C3-C4 -68°; C5-C6-C7-O8 144°; C6-C7-N9-C10 -164°; C7-N9-C10-N11 124°; N12-C13-O14-C15 0°,1.28
4,C1-C2-C3-C4 170°; C5-C6-C7-O8 75°; C6-C7-N9-C10 17°; C7-N9-C10-N11 25°; N12-C13-O14-C15 0°,1.61
5,C1-C2-C3-C4 -75°; C5-C6-C7-O8 7°; C6-C7-N9-C10 -161°; C7-N9-C10-N11 120°; N12-C13-O14-C15 -1°,1.72

## CC[C@@H]1CC[C@@H]1[C@@H](O)C(=O)Oc1ccccn1

conformer,shape,relative energy (kcal/mol)
1,C1-C2-C3-C4 -68°; C5-C6-C7-O8 -47°; C6-C7-O8-H30 122°; C6-C7-C9-O10 -119°; C7-C9-O11-C12 179°; hydrogen bond O8-H···O10 2.03 Å,0.00
2,C1-C2-C3-C4 -179°; C5-C6-C7-O8 -47°; C6-C7-O8-H30 119°; C6-C7-C9-O10 -117°; C7-C9-O11-C12 -179°; hydrogen bond O8-H···O10 2.03 Å,0.16
3,C1-C2-C3-C4 -76°; C5-C6-C7-O8 53°; C6-C7-O8-H30 101°; C6-C7-C9-O10 -104°; C7-C9-O11-C12 -172°; hydrogen bond O8-H···O10 2.11 Å,0.50
4,C1-C2-C3-C4 -77°; C5-C6-C7-O8 -47°; C6-C7-O8-H30 120°; C6-C7-C9-O10 -118°; C7-C9-O11-C12 176°; hydrogen bond O8-H···O10 2.03 Å,0.88
5,C1-C2-C3-C4 -75°; C5-C6-C7-O8 177°; C6-C7-O8-H30 129°; C6-C7-C9-O10 -121°; C7-C9-O11-C12 -177°; hydrogen bond O8-H···O10 2.05 Å,1.46

## CC[C@@H]1CC[C@@H]1[C@H](O)C(=O)Oc1ccccn1

conformer,shape,relative energy (kcal/mol)
1,C1-C2-C3-C4 -76°; C5-C6-C7-O8 -170°; C6-C7-O8-H30 -103°; C6-C7-C9-O10 105°; C7-C9-O11-C12 168°; hydrogen bond O8-H···O10 2.11 Å,0.00
2,C1-C2-C3-C4 -76°; C5-C6-C7-O8 -169°; C6-C7-O8-H30 -102°; C6-C7-C9-O10 105°; C7-C9-O11-C12 170°; hydrogen bond O8-H···O10 2.12 Å,0.02
3,C1-C2-C3-C4 -77°; C5-C6-C7-O8 -167°; C6-C7-O8-H30 -115°; C6-C7-C9-O10 112°; C7-C9-O11-C12 179°; hydrogen bond O8-H···O10 2.07 Å,0.44
4,C1-C2-C3-C4 -76°; C5-C6-C7-O8 -44°; C6-C7-O8-H30 -114°; C6-C7-C9-O10 117°; C7-C9-O11-C12 171°; hydrogen bond O8-H···O10 2.09 Å,0.85

## CC[C@@H]1CC[C@H]1[C@@H](O)C(=O)Oc1ccccn1

conformer,shape,relative energy (kcal/mol)
1,C1-C2-C3-C4 -65°; C5-C6-C7-O8 51°; C6-C7-O8-H30 118°; C6-C7-C9-O10 -116°; C7-C9-O11-C12 177°; hydrogen bond O8-H···O10 2.06 Å,0.00
2,C1-C2-C3-C4 -69°; C5-C6-C7-O8 165°; C6-C7-O8-H30 117°; C6-C7-C9-O10 -114°; C7-C9-O11-C12 -179°; hydrogen bond O8-H···O10 2.07 Å,0.89
3,C1-C2-C3-C4 173°; C5-C6-C7-O8 160°; C6-C7-O8-H30 102°; C6-C7-C9-O10 -103°; C7-C9-O11-C12 -169°; hydrogen bond O8-H···O10 2.10 Å,2.05
4,C1-C2-C3-C4 173°; C5-C6-C7-O8 161°; C6-C7-O8-H30 98°; C6-C7-C9-O10 -99°; C7-C9-O11-C12 -173°; hydrogen bond O8-H···O10 2.13 Å,2.16
5,C1-C2-C3-C4 -75°; C5-C6-C7-O8 162°; C6-C7-O8-H30 96°; C6-C7-C9-O10 -98°; C7-C9-O11-C12 -171°; hydrogen bond O8-H···O10 2.14 Å,2.17

## CC[C@@H]1CC[C@H]1[C@H](O)C(=O)Oc1ccccn1

conformer,shape,relative energy (kcal/mol)
1,C1-C2-C3-C4 -68°; C5-C6-C7-O8 57°; C6-C7-O8-H30 -110°; C6-C7-C9-O10 111°; C7-C9-O11-C12 171°; hydrogen bond O8-H···O10 2.07 Å,0.00
2,C1-C2-C3-C4 172°; C5-C6-C7-O8 59°; C6-C7-O8-H30 -110°; C6-C7-C9-O10 111°; C7-C9-O11-C12 171°; hydrogen bond O8-H···O10 2.07 Å,0.05
3,C1-C2-C3-C4 -69°; C5-C6-C7-O8 56°; C6-C7-O8-H30 -119°; C6-C7-C9-O10 117°; C7-C9-O11-C12 -180°; hydrogen bond O8-H···O10 2.06 Å,0.21
4,C1-C2-C3-C4 -68°; C5-C6-C7-O8 -65°; C6-C7-O8-H30 -94°; C6-C7-C9-O10 98°; C7-C9-O11-C12 177°; hydrogen bond O8-H···O10 2.18 Å,0.38
5,C1-C2-C3-C4 55°; C5-C6-C7-O8 58°; C6-C7-O8-H30 -111°; C6-C7-C9-O10 112°; C7-C9-O11-C12 171°; hydrogen bond O8-H···O10 2.07 Å,1.19